Enthalpies of homolysis (calculated, gas phase, 298.15 K, from a machine-learned potential, ±0.5 kcal/mol)

C=CCN=[N+]=[N-]:

bond,radicals formed,enthalpy of homolysis (kcal/mol)
C-N,allyl radical ([CH2]C=C) + [N]=[N+]=[N-],57.4
C-H,C=C[CH]N=[N+]=[N-] + hydrogen atom ([H]),79.3
C-C,vinyl radical ([CH]=C) + [CH2]N=[N+]=[N-],92.1
C-H,C=[C]CN=[N+]=[N-] + hydrogen atom ([H]),108.9
C-H,[CH]=CCN=[N+]=[N-] + hydrogen atom ([H]),111.5

COCNCC#N:

bond,radicals formed,enthalpy of homolysis (kcal/mol)
C-N,COC[NH] + [CH2]C#N,75.9
C-O,methoxy radical (C[O]) + [CH2]NCC#N,83.8
C-H,COCN[CH]C#N + hydrogen atom ([H]),84.2
C-O,methyl radical ([CH3]) + N#CCNC[O],84.2
C-N,[CH2]OC + N#CC[NH],86.3
C-H,CO[CH]NCC#N + hydrogen atom ([H]),94.5
C-H,[CH2]OCNCC#N + hydrogen atom ([H]),96.9
N-H,COC[N]CC#N + hydrogen atom ([H]),99.2
C-C,[CH2]NCOC + [C]#N,112.8

2-methoxycarbonylfuran (COC(=O)c1ccco1):

bond,radicals formed,enthalpy of homolysis (kcal/mol)
C-O,methyl radical ([CH3]) + [O]C(=O)c1ccco1,88.6
C-H,[CH2]OC(=O)c1ccco1 + hydrogen atom ([H]),99.3
C-O,methoxy radical (C[O]) + O=[C]c1ccco1,99.6
C-C,CO[C]=O + [c]1ccco1,113.8
C-H,COC(=O)c1cc[c]o1 + hydrogen atom ([H]),119.8
C-H,COC(=O)c1c[c]co1 + hydrogen atom ([H]),120.3
C-H,COC(=O)c1[c]cco1 + hydrogen atom ([H]),120.8

O=C(O)C(F)Cl:

bond,radicals formed,enthalpy of homolysis (kcal/mol)
C-Cl,O=C(O)[CH]F + chlorine atom ([Cl]),74.3
C-C,O=[C]O + F[CH]Cl,84.9
C-H,O=C(O)[C](F)Cl + hydrogen atom ([H]),91.6
C-F,O=C(O)[CH]Cl + fluorine atom ([F]),100.6
C-O,O=[C]C(F)Cl + hydroxyl radical ([OH]),108.4
O-H,[O]C(=O)C(F)Cl + hydrogen atom ([H]),111.8

CC(=O)OC(C)(C)CO:

bond,radicals formed,enthalpy of homolysis (kcal/mol)
C-C,C[C](C)OC(C)=O + [CH2]O,87.5
C-C,C[C](CO)OC(C)=O + methyl radical ([CH3]),89.4
C-O,CC([O])=O + C[C](C)CO,90.6
C-H,CC(=O)OC(C)(C)[CH]O + hydrogen atom ([H]),93.0
C-C,methyl radical ([CH3]) + CC(C)(CO)O[C]=O,93.5
C-O,[CH2]C(C)(C)OC(C)=O + hydroxyl radical ([OH]),96.8
C-H,[CH2]C(=O)OC(C)(C)CO + hydrogen atom ([H]),98.6
C-O,acetyl radical (C[C]=O) + CC(C)([O])CO,99.2
C-H,[CH2]C(C)(CO)OC(C)=O + hydrogen atom ([H]),102.7
O-H,CC(=O)OC(C)(C)C[O] + hydrogen atom ([H]),106.7

COCC(O)CC(=O)O:

bond,radicals formed,enthalpy of homolysis (kcal/mol)
C-C,[CH2]OC + O=C(O)C[CH]O,83.9
C-C,COC[CH]O + [CH2]C(=O)O,84.1
C-O,methyl radical ([CH3]) + [O]CC(O)CC(=O)O,85.2
C-O,methoxy radical (C[O]) + [CH2]C(O)CC(=O)O,86.9
C-H,COC[C](O)CC(=O)O + hydrogen atom ([H]),94.3
C-C,[CH2]C(O)COC + O=[C]O,94.5
C-H,COCC(O)[CH]C(=O)O + hydrogen atom ([H]),96.3
C-H,CO[CH]C(O)CC(=O)O + hydrogen atom ([H]),96.9
C-H,[CH2]OCC(O)CC(=O)O + hydrogen atom ([H]),97.7
C-O,COC[CH]CC(=O)O + hydroxyl radical ([OH]),98.3
O-H,COCC([O])CC(=O)O + hydrogen atom ([H]),107.5
C-O,COCC(O)C[C]=O + hydroxyl radical ([OH]),110.4
O-H,COCC(O)CC([O])=O + hydrogen atom ([H]),111.3

C#CC1=CC(OC)C1:

bond,radicals formed,enthalpy of homolysis (kcal/mol)
C-O,C#CC1=C[CH]C1 + methoxy radical (C[O]),73.4
C-H,C#CC1=C[C](OC)C1 + hydrogen atom ([H]),82.4
C-O,C#CC1=CC([O])C1 + methyl radical ([CH3]),83.3
C-H,C#CC1=CC(OC)[CH]1 + hydrogen atom ([H]),92.9
C-H,C#CC1=CC(O[CH2])C1 + hydrogen atom ([H]),96.4
C-H,C#CC1=[C]C(OC)C1 + hydrogen atom ([H]),112.4
C-H,[C]#CC1=CC(OC)C1 + hydrogen atom ([H]),130.8
C-C,[C]#C + COC1C=[C]C1,140.7

C1CC(C2CN=NN2)C1:

bond,radicals formed,enthalpy of homolysis (kcal/mol)
C-C,[CH]1CCC1 + [CH]1CN=NN1,83.1
C-H,[CH]1N=NNC1C1CCC1 + hydrogen atom ([H]),83.2
C-H,C1CC([C]2CN=NN2)C1 + hydrogen atom ([H]),90.7
N-H,C1CC(C2CN=N[N]2)C1 + hydrogen atom ([H]),93.1
C-H,C1C[C](C2CN=NN2)C1 + hydrogen atom ([H]),98.7
C-H,[CH]1CC(C2CN=NN2)C1 + hydrogen atom ([H]),100.0
C-H,[CH]1CCC1C1CN=NN1 + hydrogen atom ([H]),100.0